## Conformers (computed, isolated molecules, atoms numbered as in the SMILES, hydrogens last, machine-learned potential, ±0.004 eV)

### Nc1cc(S)n[nH]1

conformer: shape | ΔE (eV)
1: H8-N1-C2-C3 1°; C3-C4-S5-H11 178° | 0.000
2: H8-N1-C2-C3 122°; C3-C4-S5-H11 5° | 0.038

### O=C(O)c1cc(C(=O)O)[nH]n1

1: O1-C2-O3-H12 180°; O1-C2-C4-C5 0°; C5-C6-C7-O8 180°; C6-C7-O9-H14 -180°; hydrogen bond O3-H···N11 2.13 Å | 0.000
2: O1-C2-O3-H12 0°; O1-C2-C4-C5 0°; C5-C6-C7-O8 180°; C6-C7-O9-H14 -180° | 0.015
3: O1-C2-O3-H12 180°; O1-C2-C4-C5 0°; C5-C6-C7-O8 0°; C6-C7-O9-H14 -180°; hydrogen bond O3-H···N11 2.12 Å | 0.053
4: O1-C2-O3-H12 0°; O1-C2-C4-C5 0°; C5-C6-C7-O8 0°; C6-C7-O9-H14 -180° | 0.064
5: O1-C2-O3-H12 0°; O1-C2-C4-C5 -180°; C5-C6-C7-O8 0°; C6-C7-O9-H14 180° | 0.092

### O=C(O)c1cc(CO)n[nH]1

1: O1-C2-O3-H11 0°; O1-C2-C4-C5 180°; C5-C6-C7-O8 -65°; C6-C7-O8-H15 -60° | 0.000
2: O1-C2-O3-H11 0°; O1-C2-C4-C5 -179°; C5-C6-C7-O8 168°; C6-C7-O8-H15 17°; hydrogen bond O8-H···N9 2.12 Å | 0.003
3: O1-C2-O3-H11 0°; O1-C2-C4-C5 0°; C5-C6-C7-O8 -169°; C6-C7-O8-H15 -16°; hydrogen bond O8-H···N9 2.11 Å | 0.043
4: O1-C2-O3-H11 0°; O1-C2-C4-C5 -180°; C5-C6-C7-O8 -1°; C6-C7-O8-H15 179° | 0.044
5: O1-C2-O3-H11 0°; O1-C2-C4-C5 0°; C5-C6-C7-O8 0°; C6-C7-O8-H15 -178° | 0.090

### O=C(O)c1cc(F)[nH]n1

1: O1-C2-O3-H10 180°; O1-C2-C4-C5 -1°; hydrogen bond O3-H···N9 2.11 Å | 0.000
2: O1-C2-O3-H10 0°; O1-C2-C4-C5 0° | 0.031
3: O1-C2-O3-H10 0°; O1-C2-C4-C5 179° | 0.069

### O=Cc1cc(C(=O)O)n[nH]1

1: O1-C2-C3-C4 180°; C4-C5-C6-O7 -1°; C5-C6-O8-H13 0°; hydrogen bond O8-H···N9 2.14 Å | 0.000
2: O1-C2-C3-C4 180°; C4-C5-C6-O7 1°; C5-C6-O8-H13 180° | 0.012
3: O1-C2-C3-C4 -180°; C4-C5-C6-O7 -180°; C5-C6-O8-H13 -180° | 0.050
4: O1-C2-C3-C4 0°; C4-C5-C6-O7 0°; C5-C6-O8-H13 0°; hydrogen bond O8-H···N9 2.13 Å | 0.153
5: O1-C2-C3-C4 1°; C4-C5-C6-O7 0°; C5-C6-O8-H13 -180° | 0.156

### O=Cc1cc(C=O)[nH]n1

1: O1-C2-C3-C4 0°; C4-C5-C6-O7 180° | 0.000
2: O1-C2-C3-C4 0°; C4-C5-C6-O7 0° | 0.148
3: O1-C2-C3-C4 -179°; C4-C5-C6-O7 0° | 0.284